**Bond dissociation enthalpy by substituent, calculated (isolated molecules, 298.15 K, ±2 kJ/mol)**

substituent: molecule | product | bond dissociation enthalpy (kJ/mol)
hydroxy: OCc1cc2cccc(O)c2[nH]1 | OCC1=Cc2cccc(O)c2[N]1 + [H] | 369
acetamido: CC(=O)Nc1cccc2cc(CO)[nH]c12 | CC(=O)Nc1cccc2c1[N]C(CO)=C2 + [H] | 377
acetoxy: CC(=O)Oc1cccc2cc(CO)[nH]c12 | CC(=O)Oc1cccc2c1[N]C(CO)=C2 + [H] | 383
fluoro: OCc1cc2cccc(F)c2[nH]1 | OCC1=Cc2cccc(F)c2[N]1 + [H] | 383
aminomethyl: NCc1cccc2cc(CO)[nH]c12 | NCc1cccc2c1[N]C(CO)=C2 + [H] | 392
cyano: N#Cc1cccc2cc(CO)[nH]c12 | N#Cc1cccc2c1[N]C(CO)=C2 + [H] | 393
carboxy: O=C(O)c1cccc2cc(CO)[nH]c12 | O=C(O)c1cccc2c1[N]C(CO)=C2 + [H] | 421
nitro: O=[N+]([O-])c1cccc2cc(CO)[nH]c12 | O=[N+]([O-])c1cccc2c1[N]C(CO)=C2 + [H] | 425